**Conformers (computed, gas phase, atoms numbered as in the SMILES, hydrogens last, from a machine-learned potential, ±0.004 eV)**

**NCC[SiH2]c1ccc([N+](=O)[O-])cc1**

conformer: shape | relative energy (eV)
1: H14-N1-C2-C3 -179°; N1-C2-C3-Si4 51°; C2-C3-Si4-C5 46°; C3-Si4-C5-C6 -85°; C7-C8-N9-O10 -1° | 0.000
2: H14-N1-C2-C3 -178°; N1-C2-C3-Si4 176°; C2-C3-Si4-C5 -59°; C3-Si4-C5-C6 -63°; C7-C8-N9-O10 180° | 0.081
3: H14-N1-C2-C3 -180°; N1-C2-C3-Si4 -177°; C2-C3-Si4-C5 180°; C3-Si4-C5-C6 -77°; C7-C8-N9-O10 0° | 0.098
4: H14-N1-C2-C3 -68°; N1-C2-C3-Si4 67°; C2-C3-Si4-C5 58°; C3-Si4-C5-C6 -104°; C7-C8-N9-O10 0° | 0.103
5: H14-N1-C2-C3 -58°; N1-C2-C3-Si4 -179°; C2-C3-Si4-C5 -178°; C3-Si4-C5-C6 124°; C7-C8-N9-O10 -1° | 0.104

**NCC[SiH2]c1cccs1**

1: H10-N1-C2-C3 178°; N1-C2-C3-Si4 -51°; C2-C3-Si4-C5 88°; C3-Si4-C5-C6 -76° | 0.000
2: H10-N1-C2-C3 180°; N1-C2-C3-Si4 179°; C2-C3-Si4-C5 61°; C3-Si4-C5-C6 -105° | 0.031
3: H10-N1-C2-C3 57°; N1-C2-C3-Si4 -72°; C2-C3-Si4-C5 58°; C3-Si4-C5-C6 -106° | 0.038
4: H10-N1-C2-C3 -179°; N1-C2-C3-Si4 178°; C2-C3-Si4-C5 -57°; C3-Si4-C5-C6 -72° | 0.039
5: H10-N1-C2-C3 -66°; N1-C2-C3-Si4 74°; C2-C3-Si4-C5 -65°; C3-Si4-C5-C6 -36° | 0.050